## Geometry and vibrations of C=CCO[C@H]1Cc2c(cccc2S(N)(=O)=O)[C@@H](Cl)C1, C13H16ClNO3S, calculated (gas phase, Å, at the energy minimum)

Frequencies (harmonic, cm-1): 20, 32, 52, 64, 81, 107, 111, 139, 158, 184, 191, 198, 251, 275, 296, 324, 359, 360, 372, 397, 410, 434, 444, 490, 508, 523, 544, 564, 564, 622, 636, 662, 688, 731, 769, 819, 822, 864, 900, 902, 928, 952, 957, 965, 980, 1006, 1018, 1037, 1061, 1090, 1094, 1110, 1130, 1158, 1163, 1166, 1188, 1193, 1213, 1219, 1244, 1257, 1279, 1299, 1303, 1314, 1331, 1354, 1368, 1382, 1403, 1405, 1421, 1463, 1474, 1488, 1498, 1502, 1507, 1591, 1617, 1641, 1693, 2998, 3015, 3044, 3054, 3070, 3094, 3112, 3128, 3140, 3164, 3194, 3209, 3226, 3235, 3533, 3648
Zero-point energy: 731 kJ/mol
Entropy at 298.15 K (vibrations below 60 cm^-1 counted as 60): 580.2 J/(mol K)
Rotational constants (GHz): 0.364, 0.239, 0.163

35
C=CCO[C@H]1Cc2c(cccc2S(N)(=O)=O)[C@@H](Cl)C1 C13H16ClNO3S
H -5.12 -0.86 -0.83
H -0.78 1.58 -2.48
H -1.56 0.10 -0.55
C 0.94 0.27 0.79
O 2.71 -1.93 3.47
C -0.65 -0.11 -1.12
O 0.59 -2.53 2.31
H 3.66 -2.62 1.27
H -2.18 -1.57 -3.61
H -0.91 2.56 -0.29
C 0.06 2.19 -0.61
H 2.24 -3.24 0.62
S 1.86 -1.87 2.32
H -4.40 0.47 -1.88
H -0.04 -1.57 0.31
C -0.11 1.17 -1.72
C -2.20 -0.92 -2.73
O -0.92 -1.08 -2.12
C 2.13 0.74 2.87
H 1.21 -1.10 -0.83
C 1.96 2.11 2.67
C -4.33 -0.53 -1.49
Cl 0.88 3.64 -1.29
C 1.62 -0.15 1.94
H 2.65 0.37 3.74
C 0.39 -0.72 -0.21
H -3.24 -2.33 -1.40
N 2.70 -2.44 1.03
C 1.30 2.55 1.54
H 2.34 2.81 3.39
H 1.19 3.61 1.37
H -2.35 0.11 -3.07
C -3.31 -1.33 -1.81
H 0.85 0.97 -2.19
C 0.81 1.65 0.59